Computed positions (Å), relaxed molecules. Atoms in the order of the SMILES, hydrogens last

# N#C[C@@H]1C(=O)OC[C@H]1Br

atom x y z
N1 0.41 2.73 1.68
C2 0.08 1.87 0.99
C3 -0.30 0.78 0.11
C4 -1.22 -0.25 0.78
O5 -2.09 -0.04 1.57
O6 -0.91 -1.48 0.31
C7 0.14 -1.40 -0.67
C8 0.86 -0.10 -0.35
Br9 1.83 0.59 -1.86
H10 -0.83 1.18 -0.76
H11 0.77 -2.28 -0.57
H12 -0.31 -1.37 -1.66
H13 1.58 -0.23 0.45

Bonds of each atom but hydrogen, with their lengths:
N1: C2 1.15
C2: N1 1.15, C3 1.45
C3: C2 1.45, C4 1.53, C8 1.53, H10 1.09
C4: C3 1.53, O5 1.19, O6 1.35
O5: C4 1.19
O6: C4 1.35, C7 1.44
C7: O6 1.44, C8 1.52, H11 1.09, H12 1.09
C8: C3 1.53, C7 1.52, Br9 1.92, H13 1.08
Br9: C8 1.92

Angles: N1–C2–C3 179°, C2–C3–C4 113°, C2–C3–C8 115°, C4–C3–C8 102°, C3–C4–O5 127°, C3–C4–O6 109°, O5–C4–O6 124°, C4–O6–C7 111°, O6–C7–C8 104°, C3–C8–C7 101°, C3–C8–Br9 114°, C7–C8–Br9 112°

# NCN(C(=O)O)c1ccncc1

atom x y z
N1 0.93 -2.70 -0.46
C2 0.33 -1.90 0.57
N3 -0.50 -0.76 0.11
C4 -1.67 -1.11 -0.48
O5 -2.06 -2.25 -0.58
O6 -2.36 -0.07 -0.99
C7 0.02 0.55 0.18
C8 -0.76 1.66 0.50
C9 -0.16 2.90 0.59
N10 1.15 3.13 0.40
C11 1.89 2.06 0.10
C12 1.39 0.77 -0.02
H13 1.51 -2.15 -1.08
H14 0.22 -3.16 -1.01
H15 -0.32 -2.54 1.16
H16 1.09 -1.48 1.21
H17 -3.14 -0.46 -1.40
H18 -1.82 1.55 0.69
H19 -0.75 3.77 0.84
H20 2.94 2.24 -0.06
H21 2.05 -0.04 -0.28

Bonds of each atom but hydrogen, with their lengths:
N1: C2 1.44, H13 1.01, H14 1.01
C2: N1 1.44, N3 1.48, H15 1.09, H16 1.08
N3: C2 1.48, C4 1.36, C7 1.41
C4: N3 1.36, O5 1.21, O6 1.35
O5: C4 1.21
O6: C4 1.35, H17 0.96
C7: N3 1.41, C8 1.39, C12 1.40
C8: C7 1.39, C9 1.38, H18 1.08
C9: C8 1.38, N10 1.34, H19 1.08
N10: C9 1.34, C11 1.34
C11: N10 1.34, C12 1.39, H20 1.08
C12: C7 1.40, C11 1.39, H21 1.08

Angles: N1–C2–N3 116°, C2–N3–C4 115°, C2–N3–C7 119°, C4–N3–C7 125°, N3–C4–O5 124°, N3–C4–O6 114°, O5–C4–O6 122°, N3–C7–C8 123°, N3–C7–C12 120°, C8–C7–C12 117°, C7–C8–C9 119°, C8–C9–N10 125°, C9–N10–C11 116°, N10–C11–C12 124°, C7–C12–C11 119°

# C[Si](C)(C)[SiH2]CO

atom x y z
C1 0.19 2.59 -0.27
Si2 0.11 0.73 -0.41
C3 -1.06 0.24 -1.78
C4 1.82 0.05 -0.77
Si5 -0.63 -0.19 1.61
C6 -0.29 -2.05 1.61
O7 -0.71 -2.57 0.34
H8 0.54 3.03 -1.21
H9 -0.80 3.02 -0.06
H10 0.87 2.91 0.52
H11 -1.16 -0.84 -1.83
H12 -2.06 0.66 -1.62
H13 -0.70 0.60 -2.74
H14 1.79 -1.04 -0.85
H15 2.53 0.32 0.01
H16 2.19 0.45 -1.72
H17 -2.08 0.04 1.83
H18 0.08 0.37 2.78
H19 -0.82 -2.54 2.43
H20 0.78 -2.23 1.77
H21 -0.59 -3.53 0.35

Bonds of each atom but hydrogen, with their lengths:
C1: Si2 1.87, H8 1.10, H9 1.10, H10 1.09
Si2: C1 1.87, C3 1.87, C4 1.88, Si5 2.34
C3: Si2 1.87, H11 1.09, H12 1.10, H13 1.09
C4: Si2 1.88, H14 1.09, H15 1.09, H16 1.10
Si5: Si2 2.34, C6 1.89, H17 1.48, H18 1.48
C6: Si5 1.89, O7 1.44, H19 1.09, H20 1.10
O7: C6 1.44, H21 0.97

Angles: C1–Si2–C3 110°, C1–Si2–C4 110°, C1–Si2–Si5 110°, C3–Si2–C4 110°, C3–Si2–Si5 109°, C4–Si2–Si5 108°, Si2–Si5–C6 109°, Si5–C6–O7 108°